# Computed electron affinities of radicals (gas phase, 298.15 K, from a machine-learned potential, ±1.9 kJ/mol)

| radical | anion | electron affinity (kJ/mol) |
| --- | --- | --- |
| NC(=O)[C]1C2C=CC12 | NC(=O)[C-]1C2C=CC12 | 154.2 |
| O=C(O)[C]1C2C=CC12 | O=C(O)[C-]1C2C=CC12 | 173.5 |
| O=C[C]1C2C=CC12 | O=C[C-]1C2C=CC12 | 174.2 |
| [O]CC1C2C=CC21 | [O-]CC1C2C=CC21 | 194.9 |
| [NH]C(=O)C1C2C=CC21 | [NH-]C(=O)C1C2C=CC21 | 288.8 |
| [O]C(=O)C1C2C=CC21 | O=C([O-])C1C2C=CC21 | 342.1 |